# Calculated conformers of CC(C)[N@]1C[C@@H]1[C@H]1CO1 (gas phase, atoms numbered as in the SMILES, hydrogens last, machine-learned potential, ±0.1 kcal/mol)

conformer: shape | relative energy (kcal/mol)
1: C1-C2-N4-C5 -86°; C5-C6-C7-C8 128° | 0.00
2: C1-C2-N4-C5 157°; C5-C6-C7-C8 13° | 2.15
3: C1-C2-N4-C5 159°; C5-C6-C7-C8 -146° | 4.57